Electron affinities of radicals, computed (isolated molecules, 298.15 K, ±2 kJ/mol)

| radical | anion | electron affinity (kJ/mol) |
| --- | --- | --- |
| C=C(C#N)COC=CB([O])O | C=C(C#N)COC=CB([O-])O | 325 |